## Computed reaction thermochemistry (gas phase, 298.15 K, from a machine-learned potential, ±0.5 kcal/mol)

reaction	type	reaction enthalpy (kcal/mol)	Gibbs energy of reaction (kcal/mol)	log10 K
ON=CCCl + [H][H] (hydrogen) = ONCCCl	hydrogenation of the C=N bond	-16.9	-8.1	5.9
ON=CCc1ccccc1 + ClCl (chlorine) = ON=CCc1ccc(Cl)cc1 + Cl (hydrogen chloride)	chlorination of the aromatic ring	-29.3	-28.7	21.1
ON=COC(F)(F)F + [H][H] (hydrogen) = ONCOC(F)(F)F	hydrogenation of the C=N bond	-18.7	-10.0	7.3
ON=C[SiH3] + [H][H] (hydrogen) = ONC[SiH3]	hydrogenation of the C=N bond	-13.9	-5.7	4.2